# Tautomeric equilibria, computed (isolated molecules, 298.15 K, machine-learned potential, ±1.7 kJ/mol)

tautomer A	tautomer B	ΔH (A to B) (kJ/mol)	ΔG (A to B) (kJ/mol)
C=C(O)OC(C)S(C)=O	CC(=O)OC(C)S(C)=O	-91	-96